Reaction energies, computed (isolated molecules, 298.15 K, machine-learned potential, ±0.03 eV)

reaction: type, heat of reaction (eV)
- ON1CCN(Cl)CC1 + chlorine (ClCl) -> ON1CCN(Cl)CC1Cl + hydrogen chloride (Cl): chlorination of a saturated carbon, -1.364
- CCC(C)COC + methane (C) -> butane (CCCC) + CCOC: exchange of groups with methane, 0.157
- C=CCC(=N)OCCF + hydrogen bromide (Br) -> N=C(CCCBr)OCCF: addition of hydrogen bromide to the C=C bond, -0.726
- NCC=CCF + hydrogen bromide (Br) -> NCC(Br)CCF: addition of hydrogen bromide to the C=C bond, -0.867
- CC(C)CC1CN1 + methane (C) -> ethane (CC) + CCCC1CN1: exchange of groups with methane, 0.175
- CSC1CCCCN1 + chlorine (ClCl) -> CSC1CCCC(Cl)N1 + hydrogen chloride (Cl): chlorination of a saturated carbon, -1.578
- CPc1ccc(C)cc1 + chlorine (ClCl) -> CPc1ccc(C)c(Cl)c1 + hydrogen chloride (Cl): chlorination of the aromatic ring, -1.311
- C=CNC(C=C)C(N)=O + water (O) -> C=CNC(C(N)=O)C(C)O: addition of water to the C=C bond, -0.588
- COCC=C=O + chlorine (ClCl) -> COC(Cl)C=C=O + hydrogen chloride (Cl): chlorination of a saturated carbon, -1.383
- C=CC(=O)CC(C)C + 1,3-butadiene (C=CC=C) -> CC(C)CC(=O)C1CC=CCC1: Diels-Alder reaction with 1,3-butadiene, -1.702